Calculated positions (Å) and forces (eV/Å, ±0.009), distorted molecules. Atoms in the order of the SMILES, hydrogens last

O[C@@H]1CCC=C1Cc1ccccc1

Energy above the relaxed shape: 0.298 eV

O1: at (2.094, 1.050, 0.562); force (0.858, 0.881, -0.360)
C2: at (1.669, -0.241, 0.263); force (-3.206, -0.844, 3.852)
C3: at (2.769, -1.246, 0.235); force (0.901, -0.060, -0.639)
C4: at (2.301, -2.315, -0.767); force (0.086, 0.034, -0.100)
C5: at (1.253, -1.581, -1.563); force (-0.082, -0.150, -0.166)
C6: at (0.879, -0.446, -0.970); force (0.267, 0.179, -1.012)
C7: at (-0.138, 0.551, -1.431); force (0.027, -0.035, 0.040)
C8: at (-1.188, 0.807, -0.377); force (-0.042, 0.026, 0.047)
C9: at (-1.357, 2.073, 0.180); force (0.010, -0.028, -0.016)
C10: at (-2.309, 2.296, 1.173); force (0.006, -0.028, -0.012)
C11: at (-3.105, 1.249, 1.619); force (-0.004, 0.006, 0.024)
C12: at (-2.943, -0.020, 1.070); force (-0.014, 0.007, 0.004)
C13: at (-1.991, -0.238, 0.083); force (0.007, -0.026, -0.028)
H14: at (1.375, 1.577, 0.918); force (-0.073, -0.262, -0.081)
H15: at (0.933, -0.539, 1.171); force (1.195, 0.380, -1.655)
H16: at (3.074, -1.652, 1.197); force (-0.150, 0.157, 0.027)
H17: at (3.607, -0.688, -0.184); force (0.310, -0.219, -0.052)
H18: at (3.114, -2.695, -1.387); force (-0.026, -0.011, 0.021)
H19: at (1.862, -3.175, -0.255); force (-0.021, 0.005, 0.016)
H20: at (0.838, -1.957, -2.490); force (-0.066, -0.062, 0.075)
H21: at (-0.603, 0.197, -2.353); force (-0.003, -0.014, 0.017)
H22: at (0.367, 1.491, -1.662); force (0.003, 0.013, -0.006)
H23: at (-0.744, 2.894, -0.173); force (0.005, 0.009, -0.002)
H24: at (-2.426, 3.284, 1.593); force (-0.006, 0.021, 0.006)
H25: at (-3.844, 1.418, 2.389); force (0.006, -0.001, -0.009)
H26: at (-3.560, -0.839, 1.413); force (0.005, 0.003, -0.003)
H27: at (-1.860, -1.229, -0.335); force (0.003, 0.022, 0.014)

CO[C@@H]1C(=O)N[C@H]1C(C)(C)C

Energy above the relaxed shape: 0.728 eV

C1: at (-1.698, 0.770, 3.007); force (1.736, -1.230, 1.270)
O2: at (-1.079, 1.079, 1.786); force (-2.060, 3.042, 1.045)
C3: at (-0.297, 0.148, 1.311); force (1.154, -3.469, -2.072)
C4: at (1.088, -0.041, 1.893); force (2.231, -0.319, 3.649)
O5: at (1.559, -0.234, 3.039); force (-1.245, 0.376, -2.792)
N6: at (1.700, 0.204, 0.701); force (1.956, -0.168, 0.455)
C7: at (0.486, 0.552, 0.016); force (-1.405, 0.013, -0.478)
C8: at (0.191, -0.180, -1.290); force (1.633, -0.789, -0.337)
C9: at (0.326, -1.764, -1.138); force (-0.364, 2.901, -1.358)
C10: at (-1.177, 0.165, -1.785); force (-0.271, 1.159, 0.786)
C11: at (1.256, 0.333, -2.315); force (-0.027, -3.624, 0.836)
H12: at (-0.924, 0.535, 3.792); force (-0.646, 0.333, -0.715)
H13: at (-2.319, -0.104, 2.938); force (-0.404, -0.591, -0.345)
H14: at (-2.294, 1.569, 3.345); force (-0.535, 1.156, 0.065)
H15: at (-0.836, -0.840, 1.189); force (0.516, 0.667, 0.108)
H16: at (2.711, 0.410, 0.523); force (-1.639, -0.312, 0.182)
H17: at (0.368, 1.626, -0.096); force (-0.010, 0.242, -0.265)
H18: at (-0.465, -2.096, -0.530); force (-0.846, -0.691, 0.799)
H19: at (1.272, -1.967, -0.726); force (1.099, -0.616, 0.490)
H20: at (0.214, -2.166, -2.139); force (0.109, -0.288, -0.023)
H21: at (-1.909, -0.094, -1.022); force (-0.278, -0.110, -0.128)
H22: at (-1.239, 1.251, -1.931); force (-0.127, -0.158, -0.018)
H23: at (-1.413, -0.299, -2.718); force (-0.145, -0.472, -0.539)
H24: at (2.259, -0.039, -2.027); force (-0.347, 0.546, 0.048)
H25: at (1.227, 1.354, -2.449); force (0.015, 2.214, -0.231)
H26: at (1.061, -0.189, -3.245); force (-0.102, 0.189, -0.433)

O=C1C=CC[C@@H](C(F)(F)F)C1

Energy above the relaxed shape: 0.314 eV

O1: at (2.006, 2.230, 0.929); force (0.834, 0.909, -0.100)
C2: at (1.154, 1.398, 0.798); force (-1.124, -1.454, 0.853)
C3: at (0.594, 0.679, 1.983); force (-2.517, -2.705, -2.637)
C4: at (-0.356, -0.351, 1.839); force (2.189, 2.854, -0.355)
C5: at (-0.839, -0.805, 0.498); force (-0.805, 0.670, 0.490)
C6: at (0.126, -0.434, -0.598); force (0.940, -0.722, -0.328)
C7: at (-0.448, -0.809, -1.957); force (0.644, 0.743, 1.230)
F8: at (-1.544, -0.122, -2.202); force (-0.682, 1.006, -0.649)
F9: at (0.439, -0.614, -2.932); force (-0.087, 0.094, -0.258)
F10: at (-0.818, -2.062, -1.971); force (-0.008, -1.663, -0.209)
C11: at (0.548, 1.023, -0.528); force (0.071, 0.394, -0.640)
H12: at (0.930, 0.961, 2.910); force (0.703, 0.685, 2.063)
H13: at (-0.807, -0.757, 2.716); force (-0.144, -0.374, 0.461)
H14: at (-1.828, -0.345, 0.301); force (0.339, -0.038, 0.086)
H15: at (-1.043, -1.859, 0.536); force (0.104, -0.580, -0.128)
H16: at (1.020, -1.077, -0.490); force (-0.235, 0.272, -0.031)
H17: at (1.283, 1.296, -1.302); force (-0.390, -0.165, 0.161)
H18: at (-0.350, 1.640, -0.665); force (0.166, 0.075, -0.008)

O=C(CB(O)O)O/N=C\c1ccccc1

Energy above the relaxed shape: 1.200 eV

O1: at (3.671, 0.744, -0.886); force (-1.479, -0.731, 0.795)
C2: at (2.631, 0.131, -0.998); force (1.654, 0.909, -2.326)
C3: at (2.198, -0.474, -2.340); force (2.986, 2.080, -0.138)
B4: at (0.893, 0.062, -2.922); force (1.667, 1.035, -2.920)
O5: at (0.854, 0.330, -4.285); force (-0.983, -0.552, 0.089)
O6: at (-0.078, 0.537, -2.215); force (-3.098, 0.925, 1.173)
O7: at (1.669, -0.105, -0.082); force (0.106, 0.414, 1.345)
N8: at (2.028, 0.474, 1.205); force (0.268, -0.015, -0.648)
C9: at (1.020, 0.553, 1.973); force (-1.419, -1.245, -0.800)
C10: at (-0.406, 0.111, 1.827); force (3.065, -2.020, -2.504)
C11: at (-0.752, -0.992, 0.933); force (-1.531, 3.034, 3.099)
C12: at (-2.082, -1.293, 0.888); force (-2.341, 0.506, 0.327)
C13: at (-3.077, -0.547, 1.593); force (1.821, 2.166, 1.456)
C14: at (-2.651, 0.542, 2.461); force (-1.378, -1.684, -1.310)
C15: at (-1.285, 0.795, 2.565); force (-2.327, 0.986, 0.824)
H16: at (3.101, -0.387, -3.041); force (-1.500, -0.007, 0.977)
H17: at (2.098, -1.455, -2.109); force (-0.414, -3.425, 0.411)
H18: at (-0.047, 0.604, -4.568); force (1.063, -0.172, 0.411)
H19: at (-0.051, 0.446, -1.275); force (0.168, -0.194, 0.690)
H20: at (1.239, 0.958, 2.915); force (0.546, 0.686, 1.098)
H21: at (-0.012, -1.522, 0.477); force (1.630, -1.272, -1.277)
H22: at (-2.526, -2.047, 0.277); force (0.387, -0.673, -0.465)
H23: at (-4.141, -0.701, 1.496); force (0.117, -0.381, -0.190)
H24: at (-3.400, 1.167, 2.986); force (0.631, -0.599, -0.360)
H25: at (-0.981, 1.609, 3.191); force (0.362, 0.230, 0.247)

C=C[C@@H](CCl)OC/C=C\Br

Energy above the relaxed shape: 2.343 eV

C1: at (1.720, -1.568, -0.646); force (0.012, -0.013, -0.009)
C2: at (0.420, -1.460, -0.903); force (-0.012, -0.028, 0.002)
C3: at (-0.324, -0.162, -0.879); force (0.044, -0.005, -0.099)
C4: at (-1.042, 0.131, -2.184); force (-0.031, -0.025, -0.005)
Cl5: at (0.118, 0.361, -3.513); force (0.002, 0.002, 0.007)
O6: at (-1.375, -0.201, 0.085); force (0.115, 0.506, 0.306)
C7: at (-0.907, -0.081, 1.422); force (0.450, -4.258, -0.357)
C8: at (-0.298, 1.108, 1.783); force (-10.469, 5.404, -3.090)
C9: at (0.643, 1.775, 2.178); force (6.325, 2.114, 2.430)
Br10: at (2.122, 0.670, 2.566); force (1.682, -0.360, 0.556)
H11: at (2.317, -0.697, -0.412); force (0.012, 0.012, 0.013)
H12: at (2.223, -2.525, -0.670); force (-0.007, 0.010, -0.003)
H13: at (-0.176, -2.337, -1.135); force (0.005, 0.017, 0.011)
H14: at (0.367, 0.658, -0.657); force (-0.004, 0.005, -0.009)
H15: at (-1.697, -0.694, -2.454); force (0.018, 0.018, 0.010)
H16: at (-1.623, 1.042, -2.090); force (0.001, 0.012, 0.001)
H17: at (-1.745, -0.382, 2.050); force (0.132, 0.322, 0.072)
H18: at (-0.074, -0.761, 1.605); force (-0.262, -1.290, -0.221)
H19: at (-1.287, 2.082, 1.541); force (2.415, -2.354, 0.562)
H20: at (0.847, 2.816, 2.371); force (-0.429, -0.088, -0.177)

O=C=C(Br)CF

Energy above the relaxed shape: 0.943 eV

O1: at (1.626, 0.528, 2.036); force (-3.239, -1.487, -6.346)
C2: at (1.065, 0.264, 0.922); force (7.207, 3.464, 14.102)
C3: at (0.540, -0.013, -0.124); force (-3.721, -1.769, -7.384)
Br4: at (1.668, -0.077, -1.633); force (0.027, -0.043, -0.212)
C5: at (-0.921, -0.206, -0.265); force (-0.484, -0.067, -0.208)
F6: at (-1.523, 0.899, -0.847); force (0.156, -0.098, 0.060)
H7: at (-1.131, -1.061, -0.905); force (0.019, -0.015, 0.008)
H8: at (-1.375, -0.357, 0.714); force (0.034, 0.016, -0.021)

N#CCN(C=O)CS

Energy above the relaxed shape: 1.769 eV

N1: at (1.817, 2.837, -0.132); force (0.474, 0.844, -0.001)
C2: at (0.877, 2.198, -0.316); force (0.494, -2.099, 0.785)
C3: at (-0.162, 1.142, -0.473); force (1.301, 1.632, -5.930)
N4: at (-0.164, -0.031, 0.260); force (-3.350, 0.979, 3.364)
C5: at (-1.353, -0.324, 1.018); force (-0.103, -1.761, -2.186)
O6: at (-1.674, -1.450, 1.460); force (1.339, 3.278, -0.639)
C7: at (0.884, -0.953, 0.188); force (-0.646, -0.526, 2.149)
S8: at (0.747, -2.007, -1.151); force (-0.575, -2.020, -1.934)
H9: at (0.053, 0.720, -1.699); force (-0.739, 1.494, 3.066)
H10: at (-0.987, 1.876, -0.555); force (-0.933, -1.753, 0.426)
H11: at (-2.045, 0.539, 0.778); force (0.223, -0.846, 1.154)
H12: at (0.790, -1.475, 1.144); force (0.575, -0.274, -0.203)
H13: at (1.811, -0.481, 0.102); force (1.483, 0.848, 0.129)
H14: at (-0.395, -2.615, -0.730); force (0.457, 0.204, -0.182)

OB(O)/C=C\[C@@H]1C[C@@H]1c1ccc(F)cc1

Energy above the relaxed shape: 2.231 eV

O1: at (-1.098, -0.460, -3.701); force (-1.137, -0.284, 0.559)
B2: at (-0.067, 0.390, -3.635); force (2.902, 0.039, -2.003)
O3: at (0.767, 0.580, -4.845); force (-0.382, 1.134, 4.708)
C4: at (0.456, 1.020, -2.290); force (-4.673, -3.680, -3.044)
C5: at (-0.129, 0.936, -1.138); force (-2.839, -1.766, 2.014)
C6: at (-1.332, 0.120, -0.677); force (1.383, 0.267, -4.974)
C7: at (-2.230, 0.598, 0.353); force (3.853, 3.956, 2.604)
C8: at (-1.350, -0.562, 0.583); force (0.295, -3.125, 3.227)
C9: at (-0.179, -0.532, 1.562); force (0.688, 0.107, -1.234)
C10: at (1.021, -1.176, 1.186); force (0.332, 0.538, 2.336)
C11: at (2.180, -1.193, 2.015); force (-6.306, 2.571, -0.073)
C12: at (2.065, -0.498, 3.167); force (0.030, 2.394, 2.834)
F13: at (3.156, -0.447, 4.015); force (-0.636, -0.249, -0.647)
C14: at (0.962, 0.303, 3.591); force (-0.924, -2.677, -3.418)
C15: at (-0.208, 0.208, 2.731); force (2.591, -0.039, 1.173)
H16: at (-1.322, -0.860, -4.536); force (0.125, 0.020, -0.267)
H17: at (0.337, 0.245, -5.576); force (-1.187, -1.059, -2.353)
H18: at (1.227, 1.575, -2.398); force (5.164, 3.772, -0.425)
H19: at (0.258, 1.455, -0.346); force (1.215, 1.391, 1.983)
H20: at (-1.783, -0.427, -1.510); force (0.056, 0.186, 0.356)
H21: at (-1.871, 1.618, 0.847); force (-0.866, -2.279, -0.929)
H22: at (-3.215, 0.514, 0.289); force (-3.945, -0.473, -0.386)
H23: at (-1.843, -1.592, 0.626); force (0.550, 1.560, -0.352)
H24: at (1.056, -1.743, 0.323); force (-0.047, -0.880, -1.799)
H25: at (2.990, -1.670, 1.799); force (4.701, -2.824, -1.418)
H26: at (0.968, 0.764, 4.530); force (0.037, 0.741, 0.993)
H27: at (-1.086, 0.742, 2.943); force (-0.982, 0.661, 0.535)